Vibrations (calculated, isolated molecules, harmonic):

C=C/C=C(/O)CCCl, C6H9ClO

Frequencies (harmonic, cm-1): 30, 75, 114, 179, 202, 224, 279, 377, 431, 496, 527, 596, 668, 777, 784, 860, 879, 907, 988, 1010, 1024, 1064, 1148, 1192, 1226, 1256, 1271, 1315, 1327, 1358, 1418, 1479, 1492, 1503, 1653, 1718, 3073, 3097, 3131, 3136, 3149, 3166, 3174, 3247, 3821
Zero-point energy: 87.0 kcal/mol
Entropy at 298.15 K (vibrations below 60 cm^-1 counted as 60): 400.3 J/(mol K)
Rotational constants (GHz): 2.639, 0.763, 0.614

C=C/C=C(/O)COC, C6H10O2

Frequencies (harmonic, cm-1): 56, 117, 135, 174, 191, 221, 300, 365, 422, 470, 510, 549, 655, 672, 851, 884, 906, 942, 981, 1010, 1042, 1130, 1187, 1192, 1223, 1239, 1274, 1310, 1333, 1380, 1410, 1476, 1479, 1494, 1502, 1517, 1654, 1737, 3013, 3050, 3077, 3102, 3149, 3152, 3164, 3172, 3246, 3749
Zero-point energy: 95.6 kcal/mol
Entropy at 298.15 K (vibrations below 60 cm^-1 counted as 60): 390.1 J/(mol K)
Rotational constants (GHz): 3.735, 1.103, 0.960

C=C/C=C(\O)COC(C)=O, C7H10O3

Frequencies (harmonic, cm-1): 34, 41, 88, 118, 133, 183, 207, 271, 298, 372, 413, 470, 540, 605, 641, 646, 689, 742, 846, 859, 903, 914, 976, 979, 1029, 1048, 1060, 1077, 1172, 1231, 1286, 1302, 1314, 1376, 1395, 1414, 1424, 1473, 1479, 1487, 1488, 1658, 1732, 1770, 3069, 3074, 3145, 3146, 3166, 3181, 3186, 3190, 3242, 3663
Zero-point energy: 101.9 kcal/mol
Entropy at 298.15 K (vibrations below 60 cm^-1 counted as 60): 432.2 J/(mol K)
Rotational constants (GHz): 3.559, 0.588, 0.559

C=C/C=C(/O)COC(F)(F)F, C6H7F3O2

Frequencies (harmonic, cm-1): 25, 40, 98, 130, 142, 195, 222, 253, 338, 410, 441, 447, 485, 509, 558, 628, 647, 670, 703, 870, 893, 912, 918, 986, 1008, 1029, 1078, 1187, 1203, 1237, 1264, 1274, 1289, 1312, 1336, 1394, 1432, 1476, 1510, 1657, 1740, 3062, 3151, 3155, 3170, 3178, 3249, 3807
Zero-point energy: 81.1 kcal/mol
Entropy at 298.15 K (vibrations below 60 cm^-1 counted as 60): 437.0 J/(mol K)
Rotational constants (GHz): 2.219, 0.496, 0.440

C=C/C=C(\O)CS(C)(=O)=O, C6H10O3S

Frequencies (harmonic, cm-1): 46, 60, 132, 140, 187, 215, 223, 279, 286, 352, 371, 413, 466, 504, 541, 598, 665, 691, 712, 804, 851, 900, 916, 920, 976, 978, 1000, 1030, 1139, 1150, 1192, 1228, 1271, 1314, 1352, 1360, 1385, 1395, 1437, 1458, 1462, 1472, 1659, 1732, 3051, 3062, 3142, 3147, 3170, 3177, 3181, 3190, 3244, 3666
Zero-point energy: 99.1 kcal/mol
Entropy at 298.15 K (vibrations below 60 cm^-1 counted as 60): 432.7 J/(mol K)
Rotational constants (GHz): 2.717, 0.579, 0.548

C=C/C=C(/O)C[N+](=O)[O-], C5H7NO3

Frequencies (harmonic, cm-1): 46, 60, 124, 191, 216, 242, 338, 421, 491, 514, 534, 548, 628, 669, 781, 886, 899, 922, 931, 983, 1006, 1016, 1185, 1218, 1260, 1290, 1323, 1348, 1394, 1419, 1473, 1477, 1616, 1656, 1733, 3088, 3153, 3168, 3176, 3212, 3250, 3726
Zero-point energy: 76.6 kcal/mol
Entropy at 298.15 K (vibrations below 60 cm^-1 counted as 60): 395.2 J/(mol K)
Rotational constants (GHz): 2.940, 0.954, 0.761